Bond dissociation enthalpies of CC#CC(C)OO (computed, gas phase, 298.15 K, some bonds left out, from a machine-learned potential, ±0.4 kcal/mol)

bond	radicals formed	bond dissociation enthalpy (kcal/mol)
C-C	methyl radical, [CH3] + [C]#CC(C)OO	126.0
C-O	CC#C[CH]C + [O]O	59.0
O-O	CC#CC(C)[O] + hydroxyl radical, [OH]	46.8
C-H	[CH2]C#CC(C)OO + hydrogen atom, [H]	91.4
C-H	[CH2]C(C#CC)OO + hydrogen atom, [H]	103.7
O-H	CC#CC(C)O[O] + hydrogen atom, [H]	86.4